## Computed effects of one substituent (gas phase)

### Length of the C:N bond

substituent: molecule | length of the C:N bond (Å)
hydroxy: OCc1cc(O)on1 | 1.307
tert-butyl: CC(C)(C)c1cc(CO)no1 | 1.308
ethyl: CCc1cc(CO)no1 | 1.308
4-methylphenyl: Cc1ccc(-c2cc(CO)no2)cc1 | 1.310
carboxy: O=C(O)c1cc(CO)no1 | 1.311

### Length of the C=O bond

substituent: molecule | length of the C=O bond (Å)
fluoro: O=C(NCF)OCO | 1.210
ethyl: CCCNC(=O)OCO | 1.217
carboxy: O=C(O)CNC(=O)OCO | 1.217
formyl: O=CCNC(=O)OCO | 1.217
acetamido: CC(=O)NCNC(=O)OCO | 1.218

substituent: molecule | length of the C=O bond (Å)
nitrosooxy: CC(=O)NCNC(=O)CON=O | 1.220
ethynyl: C#CCC(=O)NCNC(C)=O | 1.220
H: CC(=O)NCNC(C)=O | 1.220
bromo: CC(=O)NCNC(=O)CBr | 1.222
tert-butyl: CC(=O)NCNC(=O)CC(C)(C)C | 1.222